Enthalpies of isomers, computed (isolated molecules, 298.15 K)

C8H8N2O (±0.2 kcal/mol)

isomer               enthalpy above the lowest of these (kcal/mol)
C#CCCC(=O)/N=C/CC#N  0.0
C#CCCC(=O)/N=C\CC#N  0.1

C7H8FNO (±0.2 kcal/mol)

isomer                      enthalpy above the lowest of these (kcal/mol)
C#CC[C@@H]1NC(=O)[C@H]1CF   0.0
C#CC[C@@H]1NC(=O)[C@@H]1CF  0.9

C15H13NO2 (±0.3 kcal/mol)

isomer                                 enthalpy above the lowest of these (kcal/mol)
O=[N+]([O-])C/C=C/c1cccc(-c2ccccc2)c1  0.0
O=[N+]([O-])C/C=C\c1cccc(-c2ccccc2)c1  0.7

C7H8O (±0.18 kcal/mol)

isomer          enthalpy above the lowest of these (kcal/mol)
C=CC/C=C/C=C=O  0.0
C=CC/C=C\C=C=O  0.3

C14H18N2O2S2 (±0.9 kcal/mol)

isomer                                               enthalpy above the lowest of these (kcal/mol)
C[C@@H](CCc1ccccc1)[C@@H](c1cnsc1)S(N)(=O)=O         0.0
O=S(=O)(Nc1ccccc1)[C@@H]1CN[C@H]2[C@@H]3SCC[C@]23C1  23.0

C5H4F3NO2S (±0.5 kcal/mol)

isomer                       enthalpy above the lowest of these (kcal/mol)
COc1scnc1OC(F)(F)F           0.0
C[S@@](=O)c1cc(C(F)(F)F)no1  35.7

C8H16N2S (±0.2 kcal/mol)

isomer                                enthalpy above the lowest of these (kcal/mol)
CN(C)[C@@H]1CC[C@H]2[C@@H]1N[C@@H]2S  0.0
CN(C)[C@@H]1CC[C@@H]2[C@H]1N[C@H]2S   2.4
CN(C)[C@@H]1CC[C@@H]2[C@H]1N[C@@H]2S  3.2
CN(C)[C@@H]1CC[C@@H]2[C@@H]1N[C@H]2S  26.6

C10H12O2 (±0.2 kcal/mol)

isomer                        enthalpy above the lowest of these (kcal/mol)
O[C@@H]1C[C@H](c2ccccc2)CO1   0.0
O[C@@H]1C[C@@H](c2ccccc2)CO1  0.2